Enthalpies of homolysis, calculated (isolated molecules, 298.15 K, ±2 kJ/mol)

**O=C1CC(=O)N(Cl)C(=O)N1**

bond: radicals formed | enthalpy of homolysis (kJ/mol)
- Cl-N: O=C1CC(=O)NC(=O)[N]1 + chlorine atom, [Cl] | 288
- C-H: O=C1[CH]C(=O)N(Cl)C(=O)N1 + hydrogen atom, [H] | 384
- N-H: O=C1CC(=O)N(Cl)C(=O)[N]1 + hydrogen atom, [H] | 499

**CSc1cccc(NCNC(C)=O)c1**

- C-S: methyl radical, [CH3] + CC(=O)NCNc1cccc([S])c1 | 280
- C-N: CSc1cccc([NH])c1 + [CH2]NC(C)=O | 295
- C-S: C[S] + CC(=O)NCNc1c[c]ccc1 | 362
- C-C: CSc1cccc(NCN[C]=O)c1 + methyl radical, [CH3] | 373
- N-H: CSc1cccc([N]CNC(C)=O)c1 + hydrogen atom, [H] | 375
- C-N: [CH2]Nc1cccc(SC)c1 + CC([NH])=O | 380
- C-H: CSc1cccc(N[CH]NC(C)=O)c1 + hydrogen atom, [H] | 393
- C-H: [CH2]Sc1cccc(NCNC(C)=O)c1 + hydrogen atom, [H] | 393
- C-H: [CH2]C(=O)NCNc1cccc(SC)c1 + hydrogen atom, [H] | 412
- C-N: CSc1cccc(NC[NH])c1 + acetyl radical, C[C]=O | 412
- C-N: CSc1c[c]ccc1 + CC(=O)NC[NH] | 430
- N-H: CSc1cccc(NC[N]C(C)=O)c1 + hydrogen atom, [H] | 452
- C-H: CSc1[c]c(NCNC(C)=O)ccc1 + hydrogen atom, [H] | 469
- C-H: CSc1c[c]cc(NCNC(C)=O)c1 + hydrogen atom, [H] | 470
- C-H: CSc1cc[c]c(NCNC(C)=O)c1 + hydrogen atom, [H] | 471
- C-H: CSc1[c]ccc(NCNC(C)=O)c1 + hydrogen atom, [H] | 474

**COc1ccc2cccc(C(F)(F)F)c2c1**

- C-O: methyl radical, [CH3] + [O]c1ccc2cccc(C(F)(F)F)c2c1 | 275
- C-H: [CH2]Oc1ccc2cccc(C(F)(F)F)c2c1 + hydrogen atom, [H] | 412
- C-O: methoxy radical, C[O] + FC(F)(F)c1cccc2cc[c]cc12 | 433
- C-C: COc1ccc2ccc[c]c2c1 + F[C](F)F | 462
- C-H: COc1[c]c2c(C(F)(F)F)cccc2cc1 + hydrogen atom, [H] | 473
- C-H: COc1ccc2[c]ccc(C(F)(F)F)c2c1 + hydrogen atom, [H] | 474
- C-H: COc1c[c]c2cccc(C(F)(F)F)c2c1 + hydrogen atom, [H] | 474
- C-H: COc1ccc2c[c]cc(C(F)(F)F)c2c1 + hydrogen atom, [H] | 476
- C-H: COc1ccc2cc[c]c(C(F)(F)F)c2c1 + hydrogen atom, [H] | 476
- C-H: COc1[c]cc2cccc(C(F)(F)F)c2c1 + hydrogen atom, [H] | 480
- C-F: COc1ccc2cccc([C](F)F)c2c1 + fluorine atom, [F] | 498

**O=CCNS(=O)(=O)CC(=O)O**

- C-S: O=CCN[S](=O)=O + [CH2]C(=O)O | 286
- N-S: [NH]CC=O + O=C(O)C[S](=O)=O | 325
- C-C: formyl radical, [CH]=O + [CH2]NS(=O)(=O)CC(=O)O | 330
- C-H: O=C[CH]NS(=O)(=O)CC(=O)O + hydrogen atom, [H] | 349
- C-N: [CH2]C=O + [NH]S(=O)(=O)CC(=O)O | 355
- C-H: O=[C]CNS(=O)(=O)CC(=O)O + hydrogen atom, [H] | 378
- C-C: [CH2]S(=O)(=O)NCC=O + O=[C]O | 387
- C-H: O=CCNS(=O)(=O)[CH]C(=O)O + hydrogen atom, [H] | 412
- N-H: O=CC[N]S(=O)(=O)CC(=O)O + hydrogen atom, [H] | 450
- C-O: O=[C]CS(=O)(=O)NCC=O + hydroxyl radical, [OH] | 460
- O-H: [O]C(=O)CS(=O)(=O)NCC=O + hydrogen atom, [H] | 469

**C[Si](C)(C)C=C=CCC1CCC1**

- C-C: [CH2]C=C=C[Si](C)(C)C + [CH]1CCC1 | 326
- C-C: [CH]=C=C[Si](C)(C)C + [CH2]C1CCC1 | 333
- C-H: C[Si](C)(C)[C]=C=CCC1CCC1 + hydrogen atom, [H] | 344
- C-Si: C[Si](C)C + [CH]=C=CCC1CCC1 | 353
- C-H: C[Si](C)(C)C=C=C[CH]C1CCC1 + hydrogen atom, [H] | 358
- C-H: C[Si](C)(C)C=C=[C]CC1CCC1 + hydrogen atom, [H] | 369
- C-Si: methyl radical, [CH3] + C[Si](C)C=C=CCC1CCC1 | 382
- C-H: C[Si](C)(C)C=C=CC[C]1CCC1 + hydrogen atom, [H] | 412
- C-H: C[Si](C)(C)C=C=CCC1C[CH]C1 + hydrogen atom, [H] | 417
- C-H: C[Si](C)(C)C=C=CCC1[CH]CC1 + hydrogen atom, [H] | 418
- C-H: [CH2][Si](C)(C)C=C=CCC1CCC1 + hydrogen atom, [H] | 424

**C[Si](C)(C)C=CC=C=O**

- C-Si: methyl radical, [CH3] + C[Si](C)C=CC=C=O | 380
- C-H: C[Si](C)(C)C=C[C]=C=O + hydrogen atom, [H] | 406
- C-H: [CH2][Si](C)(C)C=CC=C=O + hydrogen atom, [H] | 425
- C-H: C[Si](C)(C)[C]=CC=C=O + hydrogen atom, [H] | 435
- C-H: C[Si](C)(C)C=[C]C=C=O + hydrogen atom, [H] | 435
- C-Si: C[Si](C)C + [CH]=CC=C=O | 436
- C-C: [CH]=C[Si](C)(C)C + [CH]=C=O | 439

**C=CCC(C#N)C[SiH3]**

- C-C: allyl radical, [CH2]C=C + N#C[CH]C[SiH3] | 271
- C-C: C=CC[CH]C#N + [CH2][SiH3] | 330
- C-Si: [CH2]C(C#N)CC=C + [SiH3] | 362
- C-H: C=C[CH]C(C#N)C[SiH3] + hydrogen atom, [H] | 364
- C-H: C=CC[C](C#N)C[SiH3] + hydrogen atom, [H] | 368
- Si-H: C=CCC(C#N)C[SiH2] + hydrogen atom, [H] | 387
- C-H: C=CCC(C#N)[CH][SiH3] + hydrogen atom, [H] | 414
- C-C: vinyl radical, [CH]=C + [CH2]C(C#N)C[SiH3] | 428
- C-H: C=[C]CC(C#N)C[SiH3] + hydrogen atom, [H] | 454
- C-H: [CH]=CCC(C#N)C[SiH3] + hydrogen atom, [H] | 466
- C-C: C=CC[CH]C[SiH3] + [C]#N | 489